Computed reaction enthalpies from bond strengths (gas phase, 298.15 K, bond dissociation enthalpies in kcal/mol, ±0.6 kcal/mol):

NC(=O)C1CCCCC1C(F)(F)F + OO → OC(F)(F)F + NC(=O)C1CCCCC1O; broken C-C in NC(=O)C1CCCCC1C(F)(F)F 100.2, O-O in OO 50.1; formed C-O in OC(F)(F)F 114.6, C-O in NC(=O)C1CCCCC1O 98.9; ΔH 150.3 - 213.5 = -63.2 kcal/mol